**Computed reaction enthalpies from bond strengths (isolated molecules, 298.15 K, bond dissociation enthalpies in kJ/mol, machine-learned potential, ±2 kJ/mol)**

CCC=CCC(F)(F)F + OO -> CO + OCC=CCC(F)(F)F
Broken: C-C in CCC=CCC(F)(F)F 316, O-O in OO 210
Formed: C-O in CO 384, C-O in OCC=CCC(F)(F)F 332
ΔH = 526 - 716 = -190 kJ/mol

O=CC1COCOC1 + O -> O=C(O)C1COCOC1 + [H][H]
Broken: C-H in O=CC1COCOC1 373, O-H in O 496
Formed: C-O in O=C(O)C1COCOC1 459, H-H in [H][H] 435
ΔH = 869 - 894 = -25 kJ/mol

O=C1CC(Cl)C(=O)O1 + CCl -> C + O=C1OC(=O)C(Cl)C1Cl
Broken: H-C in O=C1CC(Cl)C(=O)O1 400, C-Cl in CCl 350
Formed: H-C in C 438, C-Cl in O=C1OC(=O)C(Cl)C1Cl 307
ΔH = 750 - 745 = 5 kJ/mol

CC(=O)COC[N+](=O)[O-] + OO -> CC(=O)CO + O=[N+]([O-])COO
Broken: C-O in CC(=O)COC[N+](=O)[O-] 335, O-O in OO 210
Formed: C-O in CC(=O)CO 378, O-O in O=[N+]([O-])COO 194
ΔH = 545 - 572 = -27 kJ/mol